## Geometry of C/C(=C\C(N)=O)S(C)(=O)=O, C5H9NO3S (computed, gas phase, Å, at the energy minimum)

19
C5H9NO3S
C -0.464 0.876 -1.454
C -0.288 0.165 -0.151
C 0.555 0.437 0.850
C 1.538 1.558 0.847
N 2.047 1.828 2.079
O 1.885 2.165 -0.150
S -1.403 -1.194 0.141
C -0.891 -2.396 -1.047
O -1.151 -1.735 1.445
O -2.720 -0.753 -0.214
H 0.066 1.821 -1.440
H -1.525 1.027 -1.644
H -0.057 0.277 -2.270
H 0.506 -0.188 1.733
H 2.657 2.619 2.170
H 1.671 1.404 2.904
H 0.139 -2.677 -0.848
H -1.554 -3.246 -0.906
H -1.010 -1.989 -2.047

Rotational constants (GHz): 2.287, 0.673, 0.592